## Calculated molecules in contact (gas phase, best geometry found, against the relaxed molecules far apart, from a machine-learned potential, ±0.4 kJ/mol)

pair	energy gained on contact (kJ/mol)	closest contact
O=C(O)OCCl with C#N	21	H···N 1.89 Å

12
O=C(O)OCCl and C#N, energy gained on contact 21 kJ/mol
O 0.2749 -0.8773 0.0099
C 0.3075 0.3117 0.1965
O -0.6062 1.1963 -0.1586
O 1.3081 0.9578 0.8157
C 2.3412 0.0847 1.2383
Cl 3.5546 1.0744 2.0384
H -1.3282 0.7162 -0.6031
H 2.7991 -0.4064 0.3871
H 1.9617 -0.6420 1.9477
C -3.5565 -0.8219 -1.9695
N -2.7816 -0.1342 -1.4706
H -4.2745 -1.4595 -2.4318